One bond to hydrogen stretched or pressed, calculated positions (Å) and forces (eV/Å, ±0.009). Atoms in the order of the SMILES, hydrogens last

molecule	bond	relaxed length (Å)	length (Å)	force on H, away from its neighbour (eV/Å)	energy above the relaxed shape (eV)
CS[C@H]1N[C@H]1CCl	C1–H10	1.088	1.307	-3.918	0.528
C[Si](C)(C)/C=C/C=C/CC(=O)O	C1–H15	1.091	1.200	-2.627	0.158
C=C(C)CCC(Cl)Cl	C1–H10	1.081	1.298	-4.171	0.553
Cc1ccc(\C=C/C=C/C=C/[C@H]2CO2)cc1	C7–H23	1.083	0.998	3.816	0.152
N#C[C@](N)(CCO)CC1CC1	C11–H25	1.079	0.992	3.954	0.158
[N-]=[N+]=N/C=C/Oc1ccccc1	C11–H18	1.081	1.189	-2.798	0.168
FC(F)C1=CCC[C@H]1[SiH3]	C6–H13	1.093	1.006	3.619	0.145
[C-]#[N+]CC(F)(F)F	C3–H8	1.087	1.196	-2.703	0.164

## CS[C@H]1N[C@H]1CCl

{"atoms": ["C", "S", "C", "N", "C", "C", "Cl", "H", "H", "H", "H", "H", "H", "H", "H"],
 "positions": [[1.572, -0.315, 1.728], [-0.063, 0.448, 1.707], [-0.785, -0.552, 0.429], [-1.984, 0.016, -0.185], [-0.781, -0.169, -1.007], [-0.159, 1.103, -1.48], [1.541, 0.813, -1.957], [2.137, 0.177, 2.516], [2.076, -0.17, 0.775], [1.483, -1.589, 2.004], [-0.786, -1.615, 0.643], [-2.667, -0.709, -0.366], [-0.771, -0.986, -1.717], [-0.156, 1.844, -0.687], [-0.672, 1.491, -2.355]],
 "forces": [[-0.435, -3.295, 0.748], [0.119, -0.162, -0.008], [-0.015, 0.049, -0.029], [0.005, 0.023, 0.0], [-0.007, -0.019, 0.029], [-0.026, 0.045, -0.014], [0.007, -0.004, 0.007], [-0.009, -0.176, 0.069], [-0.034, -0.219, 0.016], [0.349, 3.812, -0.841], [0.025, -0.018, 0.03], [0.001, -0.002, 0.0], [0.002, -0.011, -0.012], [0.0, -0.012, -0.015], [0.019, -0.01, 0.021]]}

## C[Si](C)(C)/C=C/C=C/CC(=O)O

{"atoms": ["C", "Si", "C", "C", "C", "C", "C", "C", "C", "C", "O", "O", "H", "H", "H", "H", "H", "H", "H", "H", "H", "H", "H", "H", "H", "H", "H", "H"],
 "positions": [[-0.033, -2.197, 2.135], [0.545, -2.486, 0.383], [2.363, -2.92, 0.37], [-0.425, -3.886, -0.386], [0.28, -0.937, -0.615], [-0.263, 0.197, -0.134], [-0.465, 1.403, -0.918], [-1.015, 2.52, -0.425], [-1.222, 3.765, -1.235], [-0.427, 4.927, -0.698], [0.396, 5.556, -1.307], [-0.748, 5.199, 0.586], [0.111, -3.097, 2.735], [0.523, -1.389, 2.612], [-1.199, -1.917, 2.172], [2.96, -2.126, 0.821], [2.547, -3.839, 0.928], [2.722, -3.071, -0.648], [-0.116, -4.058, -1.418], [-1.493, -3.666, -0.391], [-0.274, -4.815, 0.165], [0.576, -0.925, -1.664], [-0.58, 0.248, 0.904], [-0.148, 1.375, -1.957], [-1.327, 2.552, 0.612], [-2.275, 4.056, -1.207], [-0.927, 3.615, -2.269], [-0.191, 5.942, 0.852]],
 "forces": [[-2.307, 0.545, 0.048], [-0.082, 0.022, -0.045], [-0.012, 0.002, 0.032], [0.003, 0.012, 0.007], [0.004, -0.011, 0.005], [0.007, -0.007, -0.023], [0.002, 0.014, -0.018], [0.004, 0.004, -0.026], [-0.021, -0.011, 0.035], [0.019, 0.017, 0.006], [-0.017, -0.01, 0.014], [0.003, -0.005, -0.024], [-0.095, 0.01, 0.016], [-0.078, 0.045, 0.019], [2.552, -0.618, -0.069], [0.004, 0.0, -0.002], [0.005, -0.005, 0.0], [-0.003, 0.004, -0.006], [0.004, -0.001, -0.009], [0.002, -0.002, 0.004], [0.0, -0.007, 0.002], [0.001, 0.001, 0.005], [-0.006, -0.001, 0.017], [-0.004, 0.0, 0.016], [0.001, 0.004, 0.014], [0.009, 0.001, -0.002], [0.006, -0.002, -0.018], [0.0, 0.001, 0.001]]}

## C=C(C)CCC(Cl)Cl

{"atoms": ["C", "C", "C", "C", "C", "C", "Cl", "Cl", "H", "H", "H", "H", "H", "H", "H", "H", "H", "H"],
 "positions": [[-0.256, 0.254, -2.051], [0.358, 0.534, -0.899], [0.451, 1.935, -0.369], [0.982, -0.55, -0.061], [0.269, -0.76, 1.277], [-1.19, -1.127, 1.108], [-2.0, -1.184, 2.686], [-1.369, -2.691, 0.281], [-0.32, -0.762, -2.417], [-0.797, 1.189, -2.77], [0.016, 2.649, -1.064], [-0.066, 2.036, 0.588], [1.493, 2.21, -0.195], [0.991, -1.485, -0.617], [2.021, -0.287, 0.156], [0.303, 0.149, 1.878], [0.758, -1.548, 1.849], [-1.727, -0.404, 0.503]],
 "forces": [[-1.519, 2.701, -2.001], [-0.133, 0.316, -0.142], [0.028, -0.013, 0.054], [0.016, -0.035, 0.001], [-0.034, -0.027, -0.016], [0.016, 0.023, -0.007], [-0.005, -0.001, 0.008], [0.002, -0.001, -0.001], [-0.096, 0.083, -0.152], [1.738, -3.008, 2.308], [-0.007, -0.015, -0.011], [0.01, -0.006, -0.017], [-0.004, 0.0, 0.003], [0.004, -0.027, -0.007], [-0.024, 0.002, -0.021], [0.004, 0.01, 0.002], [0.01, 0.005, -0.003], [-0.003, -0.006, 0.003]]}

## Cc1ccc(\C=C/C=C/C=C/[C@H]2CO2)cc1

{"atoms": ["C", "C", "C", "C", "C", "C", "C", "C", "C", "C", "C", "C", "C", "O", "C", "C", "H", "H", "H", "H", "H", "H", "H", "H", "H", "H", "H", "H", "H", "H", "H", "H"],
 "positions": [[3.141, 3.741, 2.686], [2.195, 2.576, 2.625], [1.103, 2.572, 1.761], [0.218, 1.499, 1.721], [0.404, 0.388, 2.548], [-0.515, -0.757, 2.554], [-1.099, -1.341, 1.487], [-0.865, -1.028, 0.094], [-1.543, -1.619, -0.911], [-1.293, -1.353, -2.309], [-1.95, -1.954, -3.313], [-1.662, -1.695, -4.729], [-1.875, -2.728, -5.747], [-2.798, -1.65, -5.609], [1.489, 0.404, 3.432], [2.372, 1.472, 3.462], [2.943, 4.449, 1.883], [3.043, 4.271, 3.633], [4.175, 3.41, 2.601], [0.933, 3.426, 1.117], [-0.641, 1.539, 1.066], [-0.724, -1.181, 3.529], [-1.728, -2.095, 1.663], [-0.087, -0.315, -0.149], [-2.322, -2.338, -0.675], [-0.52, -0.627, -2.543], [-2.734, -2.675, -3.105], [-0.919, -0.931, -4.933], [-1.281, -2.711, -6.652], [-2.252, -3.695, -5.44], [1.642, -0.439, 4.094], [3.209, 1.454, 4.149]],
 "forces": [[-0.008, -0.017, -0.017], [0.001, -0.004, -0.001], [0.012, 0.005, 0.002], [0.021, -0.006, 0.018], [-0.01, 0.002, 0.009], [0.064, 0.074, -0.055], [2.294, 2.77, -0.654], [0.057, 0.058, -0.007], [-0.007, -0.008, 0.026], [-0.003, -0.004, 0.019], [-0.007, -0.007, -0.034], [-0.005, -0.009, 0.02], [-0.009, 0.011, -0.012], [0.007, 0.0, 0.007], [-0.014, 0.001, 0.0], [0.013, 0.016, 0.01], [0.003, -0.001, -0.003], [0.002, 0.012, 0.017], [-0.001, 0.002, -0.004], [-0.002, -0.005, 0.001], [-0.012, -0.002, -0.006], [-0.009, -0.014, 0.015], [-2.401, -2.889, 0.674], [0.002, 0.008, -0.01], [0.003, 0.003, -0.01], [0.001, 0.001, 0.001], [0.01, 0.009, 0.004], [0.0, 0.001, -0.001], [0.004, -0.002, -0.006], [-0.001, -0.005, 0.003], [0.0, -0.001, 0.001], [-0.006, 0.0, -0.007]]}

## N#C[C@](N)(CCO)CC1CC1

{"atoms": ["N", "C", "C", "N", "C", "C", "O", "C", "C", "C", "C", "H", "H", "H", "H", "H", "H", "H", "H", "H", "H", "H", "H", "H", "H"],
 "positions": [[0.206, -2.761, -1.957], [-0.12, -1.992, -1.156], [-0.557, -1.029, -0.114], [-1.436, -1.687, 0.861], [-1.333, 0.096, -0.817], [-1.895, 1.162, 0.114], [-2.947, 0.695, 0.934], [0.691, -0.539, 0.635], [1.747, 0.081, -0.241], [2.785, 0.961, 0.391], [1.746, 1.559, -0.516], [-2.21, -2.134, 0.384], [-0.928, -2.416, 1.348], [-2.162, -0.349, -1.372], [-0.668, 0.564, -1.545], [-1.097, 1.6, 0.723], [-2.31, 1.965, -0.492], [-2.61, -0.092, 1.378], [1.117, -1.398, 1.16], [0.368, 0.169, 1.399], [2.095, -0.55, -1.049], [3.798, 0.891, 0.029], [2.691, 1.153, 1.45], [0.972, 2.157, -0.058], [2.034, 1.867, -1.414]],
 "forces": [[0.001, -0.004, -0.005], [0.004, 0.002, 0.011], [-0.022, 0.004, 0.004], [0.032, 0.002, 0.011], [-0.013, 0.013, -0.016], [-0.007, -0.033, 0.025], [0.003, 0.04, -0.028], [0.025, 0.008, -0.035], [-0.023, -0.012, 0.046], [-0.037, -0.021, 0.047], [-1.126, -1.147, 3.471], [-0.013, -0.01, -0.013], [-0.009, 0.007, -0.004], [0.018, 0.004, 0.007], [-0.011, -0.007, 0.011], [0.002, 0.003, 0.001], [-0.01, 0.012, -0.011], [0.016, -0.027, 0.013], [0.006, -0.015, 0.017], [-0.005, 0.004, 0.006], [0.0, 0.008, -0.001], [0.008, 0.009, -0.008], [0.008, -0.009, -0.015], [-0.004, -0.035, 0.055], [1.158, 1.203, -3.584]]}

## [N-]=[N+]=N/C=C/Oc1ccccc1

{"atoms": ["N", "N", "N", "C", "C", "O", "C", "C", "C", "C", "C", "C", "H", "H", "H", "H", "H", "H", "H"],
 "positions": [[0.194, 2.53, -5.457], [-0.031, 2.351, -4.359], [-0.394, 2.239, -3.186], [0.448, 1.459, -2.364], [0.104, 1.259, -1.092], [0.962, 0.607, -0.252], [0.396, -0.217, 0.693], [-0.869, -0.772, 0.551], [-1.354, -1.611, 1.552], [-0.583, -1.901, 2.669], [0.689, -1.346, 2.788], [1.183, -0.502, 1.804], [1.364, 1.056, -2.775], [-0.81, 1.646, -0.662], [-1.461, -0.571, -0.329], [-2.338, -2.044, 1.446], [-0.965, -2.555, 3.438], [1.36, -1.59, 3.739], [2.164, -0.057, 1.88]],
 "forces": [[0.002, 0.007, -0.005], [0.009, -0.001, -0.035], [-0.01, 0.0, 0.032], [-0.011, -0.012, 0.044], [0.016, 0.004, -0.021], [-0.013, 0.007, -0.011], [-0.008, -0.007, -0.001], [-0.001, -0.009, 0.023], [0.043, 0.029, -0.022], [0.019, -0.06, 0.116], [1.474, -0.504, 2.042], [0.069, -0.035, 0.111], [0.002, -0.002, -0.003], [0.005, 0.002, -0.001], [-0.011, 0.003, -0.02], [-0.005, -0.008, 0.007], [0.0, 0.006, -0.009], [-1.576, 0.574, -2.239], [-0.002, 0.005, -0.008]]}

## FC(F)C1=CCC[C@H]1[SiH3]

{"atoms": ["F", "C", "F", "C", "C", "C", "C", "C", "Si", "H", "H", "H", "H", "H", "H", "H", "H", "H", "H"],
 "positions": [[2.127, -0.325, -1.684], [1.683, 0.855, -1.156], [2.624, 1.239, -0.247], [0.371, 0.667, -0.492], [-0.733, 1.333, -0.831], [-1.881, 1.001, 0.079], [-1.39, -0.268, 0.797], [0.158, -0.242, 0.694], [0.87, -1.983, 0.608], [1.661, 1.593, -1.956], [-0.787, 2.066, -1.626], [-2.817, 0.842, -0.455], [-2.034, 1.76, 0.722], [-1.776, -1.141, 0.267], [-1.73, -0.335, 1.829], [0.592, 0.238, 1.579], [0.355, -2.717, 1.785], [0.384, -2.654, -0.613], [2.342, -1.994, 0.648]],
 "forces": [[-0.011, 0.007, 0.007], [0.008, 0.021, -0.029], [0.003, -0.003, 0.002], [0.038, -0.009, 0.005], [0.008, -0.006, -0.091], [0.465, -2.567, -2.165], [0.004, -0.027, -0.03], [0.018, -0.037, 0.011], [0.004, 0.013, 0.002], [0.001, -0.015, 0.016], [0.005, -0.016, 0.011], [0.01, -0.065, -0.06], [-0.541, 2.719, 2.326], [0.0, -0.02, 0.009], [-0.001, 0.006, -0.01], [-0.005, 0.004, -0.006], [-0.003, -0.002, -0.002], [-0.002, 0.001, -0.005], [0.001, -0.003, 0.004]]}

## [C-]#[N+]CC(F)(F)F

{"atoms": ["C", "N", "C", "C", "F", "F", "F", "H", "H"],
 "positions": [[1.529, -1.778, 1.146], [0.757, -0.929, 0.915], [-0.173, 0.096, 0.634], [-0.243, 0.374, -0.855], [-0.614, -0.702, -1.54], [-1.141, 1.338, -1.072], [0.927, 0.784, -1.333], [0.151, 1.106, 1.187], [-1.164, -0.198, 0.97]],
 "forces": [[0.012, -0.014, 0.004], [-0.042, 0.118, -0.002], [0.692, 2.002, 1.186], [0.058, 0.154, 0.047], [-0.02, -0.016, 0.015], [-0.003, -0.034, -0.005], [0.015, -0.01, -0.019], [-0.743, -2.268, -1.269], [0.031, 0.069, 0.043]]}